# Dissociation curves (calculated, gas phase, molecules kept rigid in the shapes that they have in contact, zero with the same shapes far apart, from a machine-learned potential, ±0.4 kJ/mol)

## CSC and C1CCCC1, S···C

distance (Å)  interaction energy (kJ/mol)
3.62          -6
3.82          -10
4.02          -12
4.22          -11
4.42          -9
4.72          -7
5.02          -5
5.52          -3
6.02          -2
7.02          -1
8.02          0
10.02         0

## ClC/C=C/Br and ClC(Cl)Cl, Br···Cl

distance (Å)  interaction energy (kJ/mol)
3.56          -12
3.76          -18
3.96          -19
4.16          -18
4.36          -16
4.66          -13
4.96          -10
5.46          -6
5.96          -4
6.96          -2
7.96          -1
9.96          0

## C=C=CBr and CC=O, Br···C

distance (Å)  interaction energy (kJ/mol)
3.48          -13
3.68          -18
3.88          -19
4.08          -18
4.28          -17
4.58          -14
4.88          -11
5.38          -7
5.88          -4
6.88          -2
7.88          -1
9.88          0

## CCl and CSSC, Cl···S

distance (Å)  interaction energy (kJ/mol)
3.66          -7
3.86          -12
4.06          -14
4.26          -13
4.46          -11
4.76          -9
5.06          -7
5.56          -4
6.06          -3
7.06          -1
8.06          -1
10.06         0